## Conformers (computed, gas phase, atoms numbered as in the SMILES, hydrogens last, ±0.1 kcal/mol)

### CC(=O)Oc1cscc1S(C)(=O)=O

| conformer | shape | relative energy (kcal/mol) |
| --- | --- | --- |
| 1 | C1-C2-O4-C5 168°; C2-O4-C5-C6 121°; C8-C9-S10-C11 -85° | 0.00 |
| 2 | C1-C2-O4-C5 -166°; C2-O4-C5-C6 -91°; C8-C9-S10-C11 -109° | 1.45 |
| 3 | C1-C2-O4-C5 173°; C2-O4-C5-C6 25°; C8-C9-S10-C11 116° | 1.62 |
| 4 | C1-C2-O4-C5 -172°; C2-O4-C5-C6 -35°; C8-C9-S10-C11 -116° | 1.67 |
| 5 | C1-C2-O4-C5 175°; C2-O4-C5-C6 12°; C8-C9-S10-C11 115° | 2.12 |

### CC(=O)c1ccsc1

| conformer | shape | relative energy (kcal/mol) |
| --- | --- | --- |
| 1 | C1-C2-C4-C5 -180° | 0.00 |
| 2 | C1-C2-C4-C5 0° | 0.53 |

### CC(=O)c1cscc1C1CC1

| conformer | shape | relative energy (kcal/mol) |
| --- | --- | --- |
| 1 | C1-C2-C4-C5 -6°; C7-C8-C9-C10 90° | 0.00 |
| 2 | C1-C2-C4-C5 -171°; C7-C8-C9-C10 -97° | 1.32 |
| 3 | C1-C2-C4-C5 -1°; C7-C8-C9-C10 -142° | 2.66 |

### CC(=O)c1cscc1F

| conformer | shape | relative energy (kcal/mol) |
| --- | --- | --- |
| 1 | C1-C2-C4-C5 -180° | 0.00 |
| 2 | C1-C2-C4-C5 0° | 1.98 |

### CC(=O)c1cscc1N

| conformer | shape | relative energy (kcal/mol) |
| --- | --- | --- |
| 1 | C1-C2-C4-C5 5°; C7-C8-N9-H15 27°; hydrogen bond N9-H···O3 2.04 Å | 0.00 |
| 2 | C1-C2-C4-C5 -178°; C7-C8-N9-H15 -14° | 5.25 |

### CC(=O)c1cscc1N(C)C

| conformer | shape | relative energy (kcal/mol) |
| --- | --- | --- |
| 1 | C1-C2-C4-C5 138°; C7-C8-N9-C10 119° | 0.00 |
| 2 | C1-C2-C4-C5 4°; C7-C8-N9-C10 11° | 0.17 |
| 3 | C1-C2-C4-C5 -148°; C7-C8-N9-C10 15° | 0.20 |
| 4 | C1-C2-C4-C5 -1°; C7-C8-N9-C10 -113° | 2.31 |